Reaction energies, computed (isolated molecules, 298.15 K, ±4 kJ/mol)

reaction,type,reaction enthalpy (kJ/mol)
O=C(O)CCOC(=O)Cc1ccc(F)cc1 + O[N+](=O)[O-] → O=C(O)CCOC(=O)Cc1ccc(F)cc1[N+](=O)[O-] + O,nitration of the aromatic ring with nitric acid,-115
O=C(O)CCOC(=O)Cc1ccc(F)cc1 + C → CCc1ccc(F)cc1 + O=COCCC(=O)O,exchange of groups with methane,42
O=C(O)CCOC(=O)Cc1ccc(F)cc1 + CO → COC(=O)CCOC(=O)Cc1ccc(F)cc1 + O,esterification with methanol,-21
O=C(O)CCOC(=O)Cc1ccc(F)cc1 + O → O=C(O)CCO + O=C(O)Cc1ccc(F)cc1,hydrolysis of the C(=O)-O bond,15
O=C(O)CCOC(=O)Cc1ccc(F)cc1 + C → CC(=O)O + CCOC(=O)Cc1ccc(F)cc1,exchange of groups with methane,11
O=C(O)CCOC(=O)Cc1ccc(F)cc1 → CCOC(=O)Cc1ccc(F)cc1 + O=C=O,loss of carbon dioxide,-27
O=C(O)CCOC(=O)Cc1ccc(F)cc1 + O[N+](=O)[O-] → O=C(O)CCOC(=O)Cc1ccc(F)c([N+](=O)[O-])c1 + O,nitration of the aromatic ring with nitric acid,-93
O=C(O)CCOC(=O)Cc1ccc(F)cc1 + ClCl → O=C(O)CCOC(=O)C(Cl)c1ccc(F)cc1 + Cl,chlorination of a saturated carbon,-100